Relaxed molecules: calculated positions (Å); atoms in the order of the SMILES, hydrogens last

**C=CC/C=C/[C@@H]1C[C@@H]1COC**

Bonds of each atom but hydrogen, with their lengths:
C1: C2 1.333, H12 1.081, H13 1.081
C2: C1 1.333, C3 1.507, H14 1.085
C3: C2 1.507, C4 1.495, H15 1.094, H16 1.094
C4: C3 1.495, C5 1.333, H17 1.086
C5: C4 1.333, C6 1.476, H18 1.086
C6: C5 1.476, C7 1.506, C8 1.513, H19 1.082
C7: C6 1.506, C8 1.499, H20 1.082, H21 1.079
C8: C6 1.513, C7 1.499, C9 1.495, H22 1.082
C9: C8 1.495, O10 1.413, H23 1.097, H24 1.097
O10: C9 1.413, C11 1.408
C11: O10 1.408, H25 1.095, H26 1.086, H27 1.095

C4=C5 E: C3 and C6 on opposite sides

Positions:
C1 -0.661 -2.425 -1.306
C2 -1.440 -1.811 -2.197
C3 -2.017 -0.428 -2.033
C4 -1.925 0.092 -0.634
C5 -1.009 0.971 -0.226
C6 -0.857 1.421 1.171
C7 -0.044 2.650 1.482
C8 0.482 1.300 1.866
C9 1.649 0.710 1.142
O10 1.519 -0.697 1.143
C11 2.568 -1.310 0.432
H12 -0.385 -1.953 -0.373
H13 -0.277 -3.416 -1.506
H14 -1.681 -2.316 -3.127
H15 -3.061 -0.445 -2.359
H16 -1.500 0.254 -2.715
H17 -2.613 -0.330 0.093
H18 -0.310 1.367 -0.957
H19 -1.715 1.235 1.803
H20 0.424 3.144 0.641
H21 -0.383 3.312 2.264
H22 0.434 1.043 2.916
H23 2.588 0.996 1.632
H24 1.692 1.081 0.111
H25 2.569 -0.994 -0.616
H26 2.410 -2.383 0.479
H27 3.540 -1.068 0.874

**C[C@@H](CN)OC(=O)CCC(=O)O**

Bonds of each atom but hydrogen, with their lengths:
C1: C2 1.512, H13 1.087, H14 1.089, H15 1.089
C2: C1 1.512, C3 1.513, O5 1.451, H16 1.089
C3: C2 1.513, N4 1.459, H17 1.089, H18 1.097
N4: C3 1.459, H19 1.011, H20 1.012
O5: C2 1.451, C6 1.342
C6: O5 1.342, O7 1.203, C8 1.510
O7: C6 1.203
C8: C6 1.510, C9 1.522, H21 1.091, H22 1.087
C9: C8 1.522, C10 1.504, H23 1.092, H24 1.086
C10: C9 1.504, O11 1.205, O12 1.345
O11: C10 1.205
O12: C10 1.345, H25 0.965

C2 [C@@H]: H16, C3, O5 clockwise seen from C1

Positions:
C1 0.626 1.497 -2.280
C2 -0.187 1.200 -1.040
C3 -1.606 0.785 -1.362
N4 -2.373 0.525 -0.148
O5 0.403 0.084 -0.324
C6 1.452 0.374 0.462
O7 1.951 1.465 0.553
C8 1.945 -0.839 1.215
C9 0.960 -1.998 1.280
C10 -0.411 -1.599 1.753
O11 -1.443 -2.098 1.383
O12 -0.369 -0.608 2.662
H13 1.638 1.788 -2.012
H14 0.665 0.620 -2.925
H15 0.168 2.315 -2.835
H16 -0.196 2.051 -0.360
H17 -2.067 1.615 -1.896
H18 -1.571 -0.069 -2.050
H19 -3.362 0.558 -0.353
H20 -2.182 -0.408 0.194
H21 2.866 -1.166 0.729
H22 2.218 -0.490 2.208
H23 1.335 -2.756 1.971
H24 0.827 -2.472 0.312
H25 -1.284 -0.373 2.861

**C=CCN(C)/C=C/CF**

Bonds of each atom but hydrogen, with their lengths:
C1: C2 1.331, H10 1.081, H11 1.080
C2: C1 1.331, C3 1.505, H12 1.086
C3: C2 1.505, N4 1.445, H13 1.093, H14 1.093
N4: C3 1.445, C5 1.444, C6 1.369
C5: N4 1.444, H15 1.095, H16 1.091, H17 1.088
C6: N4 1.369, C7 1.346, H18 1.085
C7: C6 1.346, C8 1.480, H19 1.080
C8: C7 1.480, F9 1.404, H20 1.090, H21 1.089
F9: C8 1.404

C6=C7 E: N4 and C8 on opposite sides

Positions:
C1 -1.874 1.556 0.045
C2 -2.408 0.380 0.367
C3 -1.624 -0.886 0.582
N4 -0.189 -0.730 0.650
C5 0.371 -0.152 1.849
C6 0.514 -0.610 -0.518
C7 1.759 -0.121 -0.667
C8 2.414 -0.120 -1.994
F9 2.522 1.184 -2.502
H10 -0.808 1.676 -0.088
H11 -2.496 2.426 -0.108
H12 -3.484 0.289 0.478
H13 -1.852 -1.591 -0.222
H14 -1.959 -1.364 1.506
H15 0.497 0.933 1.774
H16 1.347 -0.596 2.049
H17 -0.288 -0.367 2.687
H18 -0.016 -0.987 -1.387
H19 2.307 0.289 0.169
H20 1.838 -0.698 -2.717
H21 3.431 -0.508 -1.955

**C[Si](C)(C)[C@@H]1CSCS1**

Bonds of each atom but hydrogen, with their lengths:
C1: Si2 1.865, H10 1.091, H11 1.091, H12 1.091
Si2: C1 1.865, C3 1.869, C4 1.863, C5 1.897
C3: Si2 1.869, H13 1.091, H14 1.091, H15 1.092
C4: Si2 1.863, H16 1.091, H17 1.092, H18 1.091
C5: Si2 1.897, C6 1.519, S9 1.807, H19 1.095
C6: C5 1.519, S7 1.812, H20 1.089, H21 1.090
S7: C6 1.812, C8 1.812
C8: S7 1.812, S9 1.823, H22 1.087, H23 1.088
S9: C5 1.807, C8 1.823

Positions:
C1 -2.002 0.661 -1.417
Si2 -1.029 -0.228 -0.098
C3 -1.353 -2.067 -0.174
C4 -1.449 0.437 1.591
C5 0.818 0.022 -0.452
C6 1.737 -0.652 0.553
S7 3.433 -0.126 0.190
C8 3.026 1.605 -0.158
S9 1.230 1.781 -0.417
H10 -1.724 0.310 -2.412
H11 -1.820 1.736 -1.381
H12 -3.073 0.496 -1.291
H13 -1.060 -2.482 -1.139
H14 -0.803 -2.599 0.603
H15 -2.415 -2.277 -0.031
H16 -1.223 1.502 1.658
H17 -2.512 0.302 1.799
H18 -0.891 -0.073 2.378
H19 1.039 -0.372 -1.449
H20 1.474 -0.384 1.575
H21 1.722 -1.737 0.448
H22 3.304 2.247 0.674
H23 3.572 1.901 -1.051